Computed electron affinities of radicals (isolated molecules, 298.15 K, machine-learned potential, ±0.02 eV)

radical	anion	electron affinity (eV)
c1cc2c(o1)[N]CC2	c1cc2c(o1)[N-]CC2	1.001
c1cc2c(cn1)CC[N]2	c1cc2c(cn1)CC[N-]2	1.941
c1cc2c(cn1)OC[N]2	c1cc2c(cn1)OC[N-]2	2.043
c1cc2c(nn1)[N]CC2	c1cc2c(nn1)[N-]CC2	2.068
c1cc2c(nn1)CC[N]2	c1cc2c(nn1)CC[N-]2	2.282
c1cc2c(nn1)[N]CO2	c1cc2c(nn1)[N-]CO2	2.304
c1cc2c(nn1)[N]C2	c1cc2c(nn1)[N-]C2	2.376